**Calculated proton affinities (gas phase, 298.15 K, from a machine-learned potential, ±0.02 eV)**

**CC(C=O)c1ccc(Cl)cc1**

ion formed	atom	proton affinity (eV)
CC(C=[OH+])c1ccc(Cl)cc1	O	8.372

**CC(C=O)c1ccc(F)cc1**

ion formed	atom	proton affinity (eV)
CC(C=[OH+])c1ccc(F)cc1	O	8.365

**CC(C=O)c1ccc(N)cc1**

ion formed	atom	proton affinity (eV)
CC(C=O)c1ccc([NH3+])cc1	N	9.119